# Binding of pairs of molecules (calculated, gas phase, best geometry found, against the relaxed molecules far apart, ±0.4 kJ/mol)

pair: energy gained on contact (kJ/mol), closest contact
CC1C=C1 with CCl: 9.1, H···H 2.45 Å

15
CC1C=C1 and CCl, energy gained on contact 9.1 kJ/mol
C -2.11 -0.70 -0.14
C -0.99 -0.07 0.64
C -1.11 1.31 1.22
C -0.34 1.22 0.18
H -2.76 -1.29 0.52
H -1.73 -1.37 -0.91
H -2.72 0.06 -0.62
H -0.36 -0.78 1.17
H -1.57 1.92 1.98
H 0.29 1.68 -0.55
C 2.69 -0.49 -0.57
Cl 2.57 0.57 -2.00
H 1.74 -0.46 -0.05
H 2.91 -1.49 -0.92
H 3.49 -0.12 0.06